A distorted molecule, calculated forces (kcal/mol/Å, ±0.2) and positions (Å). Atoms in the order of the SMILES, hydrogens last

## OCCc1ccc(-c2ccc(F)cc2)s1

Energy above the relaxed shape: 252.1 kcal/mol

26
forces, positions
O -68.9 -153.1 46.3 3.944 0.528 2.059
C 4.2 124.3 160.8 3.796 1.427 1.091
C -105.6 -32.3 -62.4 2.592 2.215 1.357
C 17.5 6.6 43.5 1.258 1.318 1.101
C 4.1 -20.9 -177.7 0.492 0.696 2.143
C -9.6 1.6 272.9 -0.482 -0.196 1.306
C 55.1 27.8 -118.7 -0.702 0.055 0.091
C -92.8 -19.5 -62.2 -1.455 -0.654 -0.848
C 41.1 26.6 -119.7 -2.199 -1.779 -0.398
C -65.2 -25.6 43.7 -2.826 -2.504 -1.449
C 166.5 -74.7 303.9 -3.281 -1.858 -2.674
F -189.7 -115.7 -190.1 -4.038 -2.485 -3.287
C -376.8 -76.3 -425.7 -2.651 -0.759 -2.789
C 348.0 128.2 394.2 -1.878 -0.135 -2.268
S 7.8 31.0 19.7 0.685 0.941 -0.522
H 93.4 81.6 -5.0 3.011 -0.229 2.057
H 15.8 -61.7 -175.4 3.880 1.202 0.185
H 9.4 -15.0 -8.2 4.549 2.214 1.315
H 13.0 19.4 30.5 2.415 2.476 2.356
H -1.3 15.5 4.8 2.526 3.018 0.636
H 1.4 -1.1 36.6 0.803 0.609 3.131
H 14.3 8.5 -44.8 -1.145 -0.748 2.071
H 5.5 -33.7 62.1 -1.726 -2.271 0.354
H 20.9 35.5 -31.4 -3.326 -3.483 -1.052
H 43.1 -21.8 40.9 -3.269 -0.199 -3.776
H 48.8 144.9 -38.5 -1.515 0.743 -2.297